# Calculated bond dissociation enthalpies (gas phase, 298.15 K, some bonds left out, machine-learned potential, ±2 kJ/mol)

## CCc1cccnc1F

bond: radicals formed | bond dissociation enthalpy (kJ/mol)
- C-C: [CH3] + [CH2]c1cccnc1F | 326
- C-H: C[CH]c1cccnc1F + [H] | 366
- C-H: [CH2]Cc1cccnc1F + [H] | 428
- C-C: [CH2]C + Fc1[c]cccn1 | 440
- C-H: CCc1cc[c]nc1F + [H] | 456
- C-H: CCc1[c]ccnc1F + [H] | 472
- C-H: CCc1c[c]cnc1F + [H] | 479
- C-F: CCc1[c]nccc1 + [F] | 529

## N#CC1COC(C#N)C1

- C-H: N#C[C]1CC(C#N)CO1 + [H] | 358
- C-H: N#C[C]1COC(C#N)C1 + [H] | 377
- C-H: N#CC1[CH]OC(C#N)C1 + [H] | 402
- C-H: N#CC1[CH]C(C#N)OC1 + [H] | 422
- C-C: N#CC1C[CH]OC1 + [C]#N | 464
- C-C: [C]#N + N#CC1C[CH]CO1 | 484

## FC(F)(F)OC1CC1

- C-O: F[C](F)F + [O]C1CC1 | 385
- C-O: [O]C(F)(F)F + [CH]1CC1 | 447
- C-H: FC(F)(F)O[C]1CC1 + [H] | 447
- C-H: FC(F)(F)OC1[CH]C1 + [H] | 457
- C-F: [F] + F[C](F)OC1CC1 | 536

## CC(=O)OOCF

- O-O: CC([O])=O + [O]CF | 136
- C-O: C[C]=O + [O]OCF | 340
- C-O: CC(=O)O[O] + [CH2]F | 344
- C-H: [CH2]C(=O)OOCF + [H] | 414

## CC#CCC(=O)SC

- C-C: [CH2]C#CC + CS[C]=O | 289
- C-S: CC#CC[C]=O + C[S] | 312
- C-S: CC#CCC(=O)[S] + [CH3] | 314
- C-H: CC#C[CH]C(=O)SC + [H] | 344
- C-H: [CH2]C#CCC(=O)SC + [H] | 381
- C-H: [CH2]SC(=O)CC#CC + [H] | 394
- C-C: [C]#CC + [CH2]C(=O)SC | 489
- C-C: [CH3] + [C]#CCC(=O)SC | 524

## FC(F)c1ccncc1

- C-H: F[C](F)c1ccncc1 + [H] | 390
- C-C: F[CH]F + [c]1ccncc1 | 436
- C-F: [F] + F[CH]c1ccncc1 | 449
- C-H: FC(F)c1c[c]ncc1 + [H] | 451
- C-H: FC(F)c1[c]cncc1 + [H] | 477